Reaction enthalpies from bond strengths (computed, isolated molecules, 298.15 K, bond dissociation enthalpies in kJ/mol, from a machine-learned potential, ±2 kJ/mol)

O=C1OCCC1C(F)(F)F + methane, C → CC(F)(F)F + O=C1CCCO1; broken C-C in O=C1OCCC1C(F)(F)F 382.3, C-H in methane, C 438.0; formed C-C in CC(F)(F)F 430.4, C-H in O=C1CCCO1 399.0; ΔH 820.3 - 829.4 = -9.1 kJ/mol

C=CCC=CC=N + hydrogen peroxide, OO → N=CO + C=CCC=CO; broken C-C in C=CCC=CC=N 435.5, O-O in hydrogen peroxide, OO 209.5; formed C-O in N=CO 452.5, C-O in C=CCC=CO 460.2; ΔH 645.0 - 912.7 = -267.7 kJ/mol

O=C1NC(=O)C(CO)C1O + hydrogen bromide, Br → OCBr + O=C1CC(O)C(=O)N1; broken C-C in O=C1NC(=O)C(CO)C1O 357.8, Br-H in hydrogen bromide, Br 364.7; formed C-Br in OCBr 287.5, C-H in O=C1CC(O)C(=O)N1 408.1; ΔH 722.5 - 695.6 = 26.9 kJ/mol